## Conformers (computed, isolated molecules, atoms numbered as in the SMILES, hydrogens last, machine-learned potential, ±0.4 kJ/mol)

### C[S@](=O)[C@H]1O[C@@H]1Oc1ccccc1

conformer	shape	relative energy (kJ/mol)
1	C1-S2-C4-O5 59°; O5-C6-O7-C8 90°; C6-O7-C8-C9 -21°	0.00
2	C1-S2-C4-O5 53°; O5-C6-O7-C8 -167°; C6-O7-C8-C9 -175°	7.10
3	C1-S2-C4-O5 57°; O5-C6-O7-C8 92°; C6-O7-C8-C9 -101°	9.18
4	C1-S2-C4-O5 -161°; O5-C6-O7-C8 88°; C6-O7-C8-C9 -22°	11.48

### C[S@](=O)[C@@H]1O[C@H]1Oc1ccccc1

conformer	shape	relative energy (kJ/mol)
1	C1-S2-C4-O5 167°; O5-C6-O7-C8 -89°; C6-O7-C8-C9 21°	0.00
2	C1-S2-C4-O5 -69°; O5-C6-O7-C8 -88°; C6-O7-C8-C9 -159°	0.62
3	C1-S2-C4-O5 -77°; O5-C6-O7-C8 164°; C6-O7-C8-C9 163°	5.35
4	C1-S2-C4-O5 -79°; O5-C6-O7-C8 161°; C6-O7-C8-C9 166°	5.36

### O=C(OCCF)OCc1ccc(C(F)(F)F)cc1

conformer	shape	relative energy (kJ/mol)
1	O1-C2-O3-C4 1°; C2-O3-C4-C5 80°; O3-C4-C5-F6 66°; O1-C2-O7-C8 -4°; C2-O7-C8-C9 -80°	0.00
2	O1-C2-O3-C4 0°; C2-O3-C4-C5 -81°; O3-C4-C5-F6 -66°; O1-C2-O7-C8 -3°; C2-O7-C8-C9 -82°	0.14
3	O1-C2-O3-C4 -1°; C2-O3-C4-C5 -179°; O3-C4-C5-F6 71°; O1-C2-O7-C8 -3°; C2-O7-C8-C9 -83°	0.85
4	O1-C2-O3-C4 1°; C2-O3-C4-C5 174°; O3-C4-C5-F6 -70°; O1-C2-O7-C8 -5°; C2-O7-C8-C9 -80°	1.29
5	O1-C2-O3-C4 0°; C2-O3-C4-C5 -81°; O3-C4-C5-F6 -66°; O1-C2-O7-C8 0°; C2-O7-C8-C9 179°	3.50

### NN[C@]1(C=O)CCCC[C@H]1/C(F)=C/Br

conformer	shape	relative energy (kJ/mol)
1	H15-N1-N2-C3 -88°; N1-N2-C3-C4 67°; N2-C3-C4-O5 -135°; C9-C10-C11-F12 57°; N2 on C3 equatorial; C4 on C3 axial; C11 on C10 equatorial	0.00
2	H15-N1-N2-C3 113°; N1-N2-C3-C4 -42°; N2-C3-C4-O5 142°; C9-C10-C11-F12 -143°; N2 on C3 equatorial; C4 on C3 axial; C11 on C10 equatorial	0.21
3	H15-N1-N2-C3 -80°; N1-N2-C3-C4 175°; N2-C3-C4-O5 136°; C9-C10-C11-F12 -149°; N2 on C3 equatorial; C4 on C3 axial; C11 on C10 equatorial	0.38
4	H15-N1-N2-C3 33°; N1-N2-C3-C4 72°; N2-C3-C4-O5 -121°; C9-C10-C11-F12 -149°; N2 on C3 equatorial; C4 on C3 axial; C11 on C10 equatorial	2.93
5	H15-N1-N2-C3 -33°; N1-N2-C3-C4 62°; N2-C3-C4-O5 -93°; C9-C10-C11-F12 50°	12.59

### NN[C@]1(C=O)CCCC[C@H]1/C(F)=C\Br

conformer	shape	relative energy (kJ/mol)
1	H15-N1-N2-C3 -87°; N1-N2-C3-C4 62°; N2-C3-C4-O5 14°; C9-C10-C11-F12 63°; N2 on C3 axial; C4 on C3 equatorial; C11 on C10 axial	0.00
2	H15-N1-N2-C3 -83°; N1-N2-C3-C4 -177°; N2-C3-C4-O5 -163°; C9-C10-C11-F12 65°; N2 on C3 equatorial; C4 on C3 axial; C11 on C10 equatorial	10.10
3	H15-N1-N2-C3 -89°; N1-N2-C3-C4 64°; N2-C3-C4-O5 -119°; C9-C10-C11-F12 55°; N2 on C3 axial; C4 on C3 equatorial; C11 on C10 axial	12.18
4	H15-N1-N2-C3 88°; N1-N2-C3-C4 62°; N2-C3-C4-O5 -142°; C9-C10-C11-F12 -136°; N2 on C3 equatorial; C4 on C3 axial; C11 on C10 equatorial	14.25
5	H15-N1-N2-C3 -145°; N1-N2-C3-C4 -175°; N2-C3-C4-O5 -135°; C9-C10-C11-F12 -140°; N2 on C3 equatorial; C4 on C3 axial; C11 on C10 equatorial	16.88

### NN[C@]1(C=O)CCCC[C@@H]1/C(F)=C/Br

conformer	shape	relative energy (kJ/mol)
1	H15-N1-N2-C3 157°; N1-N2-C3-C4 64°; N2-C3-C4-O5 1°; C9-C10-C11-F12 162°; N2 on C3 axial; C4 on C3 equatorial; C11 on C10 equatorial	0.00
2	H15-N1-N2-C3 155°; N1-N2-C3-C4 61°; N2-C3-C4-O5 8°; C9-C10-C11-F12 -55°; N2 on C3 axial; C4 on C3 equatorial; C11 on C10 equatorial	3.03
3	H15-N1-N2-C3 147°; N1-N2-C3-C4 -51°; N2-C3-C4-O5 153°; C9-C10-C11-F12 -43°; N2 on C3 axial; C4 on C3 equatorial; C11 on C10 equatorial	5.12
4	H15-N1-N2-C3 89°; N1-N2-C3-C4 68°; N2-C3-C4-O5 -175°; C9-C10-C11-F12 -43°; N2 on C3 axial; C4 on C3 equatorial; C11 on C10 equatorial	9.72
5	H15-N1-N2-C3 -89°; N1-N2-C3-C4 -50°; N2-C3-C4-O5 150°; C9-C10-C11-F12 -38°; N2 on C3 axial; C4 on C3 equatorial; C11 on C10 equatorial	13.04